**Bonds broken and formed, calculated (gas phase, 298.15 K, bond dissociation enthalpies in kJ/mol, machine-learned potential, ±2 kJ/mol)**

CC(=O)CCS(C)(=O)=O + hydrogen chloride (Cl) -> chloromethane (CCl) + CS(=O)(=O)CCC=O; broken C-C in CC(=O)CCS(C)(=O)=O 361.8, Cl-H in hydrogen chloride (Cl) 431.1; formed C-Cl in chloromethane (CCl) 349.7, C-H in CS(=O)(=O)CCC=O 378.1; ΔH 792.9 - 727.8 = 65.1 kJ/mol